# Reaction enthalpies from bond strengths, computed (isolated molecules, 298.15 K, bond dissociation enthalpies in kJ/mol, from a machine-learned potential, ±1.8 kJ/mol)

CCCSCO + C (methane) → CCCC (butane) + OCS: ΔH 10 kJ/mol
  broken: C-S in CCCSCO 311, C-H in C (methane) 438
  formed: C-C in CCCC (butane) 374, S-H in OCS 365

CCCSCS(C)(=O)=O + ClCl (chlorine) → Cl (hydrogen chloride) + CCC(Cl)SCS(C)(=O)=O: ΔH -126 kJ/mol
  broken: H-C in CCCSCS(C)(=O)=O 396, Cl-Cl in ClCl (chlorine) 242
  formed: H-Cl in Cl (hydrogen chloride) 431, C-Cl in CCC(Cl)SCS(C)(=O)=O 333

CCSCBr + CCl (chloromethane) → CCSC + ClCBr: ΔH 17 kJ/mol
  broken: S-C in CCSCBr 306, C-Cl in CCl (chloromethane) 350
  formed: S-C in CCSC 306, C-Cl in ClCBr 333

CCSCC + O (water) → CO (methanol) + CCSC: ΔH 64 kJ/mol
  broken: C-C in CCSCC 342, O-H in O (water) 496
  formed: C-O in CO (methanol) 384, C-H in CCSC 390

CCSCC#N + Br (hydrogen bromide) → CCBr (bromoethane) + N#CCS: ΔH 19 kJ/mol
  broken: C-S in CCSCC#N 318, Br-H in Br (hydrogen bromide) 365
  formed: C-Br in CCBr (bromoethane) 296, S-H in N#CCS 368

CCSCC(=O)O + Br (hydrogen bromide) → CCSCBr + O=CO (formic acid): ΔH 42 kJ/mol
  broken: C-C in CCSCC(=O)O 351, Br-H in Br (hydrogen bromide) 365
  formed: C-Br in CCSCBr 262, C-H in O=CO (formic acid) 412

CCSCC(N)=O + F (hydrogen fluoride) → CF (fluoromethane) + CSCC(N)=O: ΔH 61 kJ/mol
  broken: C-C in CCSCC(N)=O 349, F-H in F (hydrogen fluoride) 570
  formed: C-F in CF (fluoromethane) 461, C-H in CSCC(N)=O 397